# Calculated enthalpies of isomers of C7H12F3NOSi (isolated molecules, 298.15 K, ±1 kJ/mol)

isomer: enthalpy above the lowest of these (kJ/mol)
C[Si](C)(C)/C=N\C(=O)CC(F)(F)F: 1
C[Si](C)(C)/C=N/C(=O)CC(F)(F)F: 0